## Calculated electron affinities of radicals (gas phase, 298.15 K, ±0.02 eV)

radical,anion,electron affinity (eV)
COC(=O)[C]1CCCC(C(C)C)C1,COC(=O)[C-]1CCCC(C(C)C)C1,1.470
C[C](O)C(=O)OCCl,C[C-](O)C(=O)OCCl,1.582
[CH2]S(=O)(=O)NCSC,[CH2-]S(=O)(=O)NCSC,2.354
CC([O])C(=O)OCCl,CC([O-])C(=O)OCCl,2.796
CSC[N]S(C)(=O)=O,CSC[N-]S(C)(=O)=O,3.179
[C]#Cc1coc(C#N)n1,[C-]#Cc1coc(C#N)n1,3.759